## Calculated vibrations of O=Cc1cnccc1Cl, C6H4ClNO (gas phase, harmonic)

Vibrational wavenumbers, cm⁻¹: 87, 142, 196, 234, 289, 409, 417, 498, 528, 662, 733, 738, 841, 845, 962, 1002, 1024, 1066, 1107, 1204, 1216, 1266, 1314, 1419, 1438, 1503, 1600, 1622, 1748, 3001, 3186, 3194, 3221
Zero-point energy: 55.3 kcal/mol
Entropy at 298.15 K (vibrations below 60 cm^-1 counted as 60): 364.8 J/(mol K)
Rotational constants (GHz): 1.613, 1.550, 0.790